**Reaction enthalpies from bond strengths (calculated, isolated molecules, 298.15 K, bond dissociation enthalpies in kJ/mol, machine-learned potential, ±2 kJ/mol)**

C#CCC1CCO1 + ClCl → Cl + C#CCC1OCC1Cl: ΔH -123.4 kJ/mol
  broken: H-C in C#CCC1CCO1 427.4, Cl-Cl in ClCl 242.0
  formed: H-Cl in Cl 431.1, C-Cl in C#CCC1OCC1Cl 361.7